**Molecules in contact (computed, isolated molecules, best geometry found, against the relaxed molecules far apart, machine-learned potential, ±0.1 kcal/mol)**

pair: binding energy (kcal/mol) | closest contact
C/N=C/S with C=O: 3.8 | H···O 2.54 Å